Conformers of N#CCCCOc1ccccc1, computed (gas phase, atoms numbered as in the SMILES, hydrogens last, ±0.1 kcal/mol)

{"conformer": "1", "shape": "C2-C3-C4-C5 -62°; C3-C4-C5-O6 -62°; C4-C5-O6-C7 -180°; C5-O6-C7-C8 179°", "energy_above_the_lowest_kcal_per_mol": 0.00}
{"conformer": "2", "shape": "C2-C3-C4-C5 -177°; C3-C4-C5-O6 -61°; C4-C5-O6-C7 180°; C5-O6-C7-C8 -179°", "energy_above_the_lowest_kcal_per_mol": 0.52}
{"conformer": "3", "shape": "C2-C3-C4-C5 64°; C3-C4-C5-O6 57°; C4-C5-O6-C7 77°; C5-O6-C7-C8 -175°", "energy_above_the_lowest_kcal_per_mol": 1.18}
{"conformer": "4", "shape": "C2-C3-C4-C5 61°; C3-C4-C5-O6 177°; C4-C5-O6-C7 -178°; C5-O6-C7-C8 -3°", "energy_above_the_lowest_kcal_per_mol": 1.32}